## Reaction thermochemistry (calculated, gas phase, 298.15 K, ±3 kJ/mol)

reaction: type, ΔH (kJ/mol)
O=[N+]([O-])C1CCC(Cl)CC1 + 3 hydrogen ([H][H]) -> NC1CCC(Cl)CC1 + 2 water (O): reduction of the nitro group with hydrogen, -433